A relaxed molecule, calculated positions (Å). Atoms in the order of the SMILES, hydrogens last

atom x y z
O1 -1.868 1.536 -0.946
C2 -1.685 1.441 0.240
O3 -2.219 2.300 1.129
C4 -0.864 0.377 0.912
C5 -0.158 -0.501 -0.088
C6 0.855 -1.557 0.402
C7 1.699 -1.254 -0.858
C8 0.949 0.082 -0.994
Cl9 1.849 1.416 -0.213
H10 -2.727 2.941 0.616
H11 -1.531 -0.213 1.544
H12 -0.155 0.867 1.580
H13 -0.888 -0.964 -0.754
H14 1.363 -1.226 1.307
H15 0.495 -2.573 0.539
H16 1.441 -1.915 -1.685
H17 2.779 -1.200 -0.755
H18 0.664 0.443 -1.975

Bonds of each atom but hydrogen, with their lengths:
O1: C2 1.204
C2: O1 1.204, O3 1.347, C4 1.503
O3: C2 1.347, H10 0.965
C4: C2 1.503, C5 1.506, H11 1.092, H12 1.090
C5: C4 1.506, C6 1.543, C8 1.545, H13 1.091
C6: C5 1.543, C7 1.547, H14 1.089, H15 1.087
C7: C6 1.547, C8 1.538, H16 1.090, H17 1.086
C8: C5 1.545, C7 1.538, Cl9 1.789, H18 1.083
Cl9: C8 1.789

Double bond: O1=C2

SMILES: O=C(O)C[C@@H]1CC[C@@H]1Cl